Conformers (calculated, gas phase, atoms numbered as in the SMILES, hydrogens last, from a machine-learned potential, ±0.4 kJ/mol)

**C=CO[C@H](/C=C/C#N)OC**

{"conformer": "1", "shape": "C1-C2-O3-C4 -10°; C2-O3-C4-C5 -166°; O3-C4-C5-C6 6°; O3-C4-O9-C10 55°", "energy_above_the_lowest_kj_per_mol": 0.00}
{"conformer": "2", "shape": "C1-C2-O3-C4 -176°; C2-O3-C4-C5 62°; O3-C4-C5-C6 -134°; O3-C4-O9-C10 -64°", "energy_above_the_lowest_kj_per_mol": 0.36}
{"conformer": "3", "shape": "C1-C2-O3-C4 -172°; C2-O3-C4-C5 -171°; O3-C4-C5-C6 5°; O3-C4-O9-C10 61°", "energy_above_the_lowest_kj_per_mol": 1.80}
{"conformer": "4", "shape": "C1-C2-O3-C4 -8°; C2-O3-C4-C5 -166°; O3-C4-C5-C6 -146°; O3-C4-O9-C10 45°", "energy_above_the_lowest_kj_per_mol": 2.51}
{"conformer": "5", "shape": "C1-C2-O3-C4 6°; C2-O3-C4-C5 -84°; O3-C4-C5-C6 -129°; O3-C4-O9-C10 -69°", "energy_above_the_lowest_kj_per_mol": 4.56}

**OC[C@H](Cl)CB(O)O**

{"conformer": "1", "shape": "H9-O1-C2-C3 -61°; O1-C2-C3-Cl4 74°; C2-C3-C5-B6 -45°; C3-C5-B6-O7 68°; C5-B6-O7-H15 -2°; hydrogen bond O7-H···O1 1.98 Å", "energy_above_the_lowest_kj_per_mol": 0.00}
{"conformer": "2", "shape": "H9-O1-C2-C3 -62°; O1-C2-C3-Cl4 64°; C2-C3-C5-B6 -70°; C3-C5-B6-O7 168°; C5-B6-O7-H15 -3°", "energy_above_the_lowest_kj_per_mol": 5.73}
{"conformer": "3", "shape": "H9-O1-C2-C3 -62°; O1-C2-C3-Cl4 74°; C2-C3-C5-B6 -46°; C3-C5-B6-O7 70°; C5-B6-O7-H15 -2°; hydrogen bond O7-H···O1 2.00 Å", "energy_above_the_lowest_kj_per_mol": 11.09}

**C=C[C@H]1C[C@H](NC(C)=O)CCC1=O**

{"conformer": "1", "shape": "C1-C2-C3-C4 105°; C4-C5-N6-C7 -58°; C5-N6-C7-C8 180°", "energy_above_the_lowest_kj_per_mol": 0.00}
{"conformer": "2", "shape": "C1-C2-C3-C4 14°; C4-C5-N6-C7 -68°; C5-N6-C7-C8 178°", "energy_above_the_lowest_kj_per_mol": 1.20}
{"conformer": "3", "shape": "C1-C2-C3-C4 111°; C4-C5-N6-C7 75°; C5-N6-C7-C8 -179°", "energy_above_the_lowest_kj_per_mol": 1.44}
{"conformer": "4", "shape": "C1-C2-C3-C4 3°; C4-C5-N6-C7 85°; C5-N6-C7-C8 12°", "energy_above_the_lowest_kj_per_mol": 1.57}
{"conformer": "5", "shape": "C1-C2-C3-C4 5°; C4-C5-N6-C7 163°; C5-N6-C7-C8 179°", "energy_above_the_lowest_kj_per_mol": 3.37}